**Computed electron affinities of radicals (isolated molecules, 298.15 K, machine-learned potential, ±3 kJ/mol)**

| radical | anion | electron affinity (kJ/mol) |
| --- | --- | --- |
| C#Cc1cccc(NC(=O)[CH]C(N)=O)c1 | C#Cc1cccc(NC(=O)[CH-]C(N)=O)c1 | 285.2 |
| C#Cc1cccc([N]C(=O)CC(N)=O)c1 | C#Cc1cccc([N-]C(=O)CC(N)=O)c1 | 322.2 |
| [C]#Cc1cccc(NC(=O)CC(N)=O)c1 | [C-]#Cc1cccc(NC(=O)CC(N)=O)c1 | 328.1 |
| C#Cc1cccc(NC(=O)CC([NH])=O)c1 | C#Cc1cccc(NC(=O)CC([NH-])=O)c1 | 368.4 |